# Heats of reaction, calculated (gas phase, 298.15 K, ±3 kJ/mol)

reaction,reaction enthalpy (kJ/mol),ΔG (kJ/mol)
COC1CCC(S)C1 + ClCl (chlorine) ⇌ COC1CC(S)C(Cl)C1 + Cl (hydrogen chloride),-133,-129
COC1CCC(S)C1 + ClCl (chlorine) ⇌ COC1CC(S)CC1Cl + Cl (hydrogen chloride),-130,-128